Conformers, computed (gas phase, atoms numbered as in the SMILES, hydrogens last, ±0.1 kcal/mol):

CS[C@H]1C[C@@H](Cl)CC[C@@H]1B(O)O

conformer: shape | relative energy (kcal/mol)
1: C1-S2-C3-C4 -70°; C8-C9-B10-O11 30°; C9-B10-O11-H25 178°; C9-B10-O12-H26 -1°; S2 on C3 equatorial; Cl6 on C5 equatorial; B10 on C9 equatorial | 0.00
2: C1-S2-C3-C4 -58°; C8-C9-B10-O11 -66°; C9-B10-O11-H25 -180°; C9-B10-O12-H26 4°; S2 on C3 equatorial; Cl6 on C5 equatorial; B10 on C9 equatorial | 2.48
3: C1-S2-C3-C4 -72°; C8-C9-B10-O11 119°; C9-B10-O11-H25 180°; C9-B10-O12-H26 -178°; S2 on C3 equatorial; Cl6 on C5 equatorial; B10 on C9 equatorial | 4.01
4: C1-S2-C3-C4 75°; C8-C9-B10-O11 -67°; C9-B10-O11-H25 -180°; C9-B10-O12-H26 -179°; S2 on C3 equatorial; Cl6 on C5 equatorial; B10 on C9 equatorial | 4.48

CCN(c1cocn1)S(=O)(=O)[C@H]1CCC[C@@H]1N(C)B(O)O

1: C1-C2-N3-C4 -91°; C2-N3-C4-C5 -154°; C2-N3-S9-O10 131°; N3-S9-C12-C13 72°; C15-C16-N17-C18 -46°; hydrogen bond O21-H···O10 1.93 Å | 0.00
2: C1-C2-N3-C4 -86°; C2-N3-C4-C5 -154°; C2-N3-S9-O10 27°; N3-S9-C12-C13 179°; C15-C16-N17-C18 -62° | 2.26
3: C1-C2-N3-C4 78°; C2-N3-C4-C5 -160°; C2-N3-S9-O10 28°; N3-S9-C12-C13 168°; C15-C16-N17-C18 -72° | 2.41
4: C1-C2-N3-C4 -80°; C2-N3-C4-C5 3°; C2-N3-S9-O10 -114°; N3-S9-C12-C13 -168°; C15-C16-N17-C18 -63° | 3.82
5: C1-C2-N3-C4 -70°; C2-N3-C4-C5 155°; C2-N3-S9-O10 -43°; N3-S9-C12-C13 57°; C15-C16-N17-C18 125° | 4.26

C=Cc1cc(OCC)nn1CNc1cccc(O)c1

1: C1-C2-C3-C4 -15°; C4-C5-O6-C7 -179°; C5-O6-C7-C8 180°; N9-N10-C11-N12 -67°; N10-C11-N12-C13 -65° | 0.00
2: C1-C2-C3-C4 -11°; C4-C5-O6-C7 179°; C5-O6-C7-C8 -180°; N9-N10-C11-N12 -73°; N10-C11-N12-C13 -69° | 0.28
3: C1-C2-C3-C4 19°; C4-C5-O6-C7 -176°; C5-O6-C7-C8 179°; N9-N10-C11-N12 -108°; N10-C11-N12-C13 63° | 0.39
4: C1-C2-C3-C4 19°; C4-C5-O6-C7 -178°; C5-O6-C7-C8 -180°; N9-N10-C11-N12 -107°; N10-C11-N12-C13 65° | 1.11
5: C1-C2-C3-C4 -18°; C4-C5-O6-C7 -180°; C5-O6-C7-C8 -178°; N9-N10-C11-N12 -95°; N10-C11-N12-C13 175° | 1.60

CC(C)(C)c1ccc(C(=O)O)[nH]1

1: C1-C2-C5-C6 0°; C7-C8-C9-O10 -180°; C8-C9-O11-H24 180° | 0.00
2: C1-C2-C5-C6 180°; C7-C8-C9-O10 180°; C8-C9-O11-H24 180° | 0.49
3: C1-C2-C5-C6 -1°; C7-C8-C9-O10 -1°; C8-C9-O11-H24 -180° | 1.35
4: C1-C2-C5-C6 0°; C7-C8-C9-O10 -180°; C8-C9-O11-H24 0° | 4.08